Calculated reaction enthalpies from bond strengths (gas phase, 298.15 K, bond dissociation enthalpies in kJ/mol, machine-learned potential, ±3 kJ/mol)

COC(=O)CC(C=O)c1ccc(C)cc1 + O -> Cc1ccc(C(C=O)CO)cc1 + COC=O: ΔH 74.7 kJ/mol
  broken: C-C in COC(=O)CC(C=O)c1ccc(C)cc1 398.1, O-H in O 496.4
  formed: C-O in Cc1ccc(C(C=O)CO)cc1 403.9, C-H in COC=O 415.9

O=[N+]([O-])c1cnccc1Cc1ccccc1 + ClCl -> Clc1ccccc1 + O=[N+]([O-])c1cnccc1CCl: ΔH -73.2 kJ/mol
  broken: C-C in O=[N+]([O-])c1cnccc1Cc1ccccc1 386.9, Cl-Cl in ClCl 242.0
  formed: C-Cl in Clc1ccccc1 405.4, C-Cl in O=[N+]([O-])c1cnccc1CCl 296.7